**Computed geometry and vibrations (gas phase, Å, at the energy minimum)**

CNCNc1cc(C)ncn1, C7H12N4

Vibrational wavenumbers, cm⁻¹: 38, 62, 100, 133, 170, 204, 209, 255, 292, 367, 379, 434, 453, 542, 569, 626, 684, 779, 792, 829, 846, 923, 961, 988, 998, 1012, 1028, 1066, 1075, 1158, 1180, 1197, 1215, 1254, 1311, 1344, 1371, 1387, 1413, 1424, 1456, 1479, 1483, 1491, 1500, 1507, 1509, 1532, 1550, 1609, 1655, 2983, 3051, 3069, 3071, 3126, 3126, 3135, 3141, 3177, 3187, 3544, 3662
Zero-point energy: 5.338 eV
Entropy at 298.15 K (vibrations below 60 cm^-1 counted as 60): 434.3 J/(mol K)
Rotational constants (GHz): 2.560, 0.610, 0.565

23
CNCNc1cc(C)ncn1 C7H12N4
H 2.983 -2.543 -0.858
N -0.272 2.777 -0.042
C -1.002 2.953 2.256
H -0.896 -1.788 0.636
H -0.637 -3.066 -1.242
C -0.702 2.115 1.055
C -0.555 0.052 -0.127
N 1.125 -2.068 -1.670
N -0.119 0.697 -1.214
H 0.333 2.543 -1.984
H 1.409 -1.134 -1.935
C -0.859 0.748 1.058
C -0.013 2.025 -1.098
H -1.212 0.225 1.936
H -1.771 3.683 2.010
N -0.708 -1.293 -0.215
H -1.340 2.346 3.093
H -0.112 3.505 2.551
H 1.660 -3.585 -0.345
H 1.830 -1.967 0.354
C -0.287 -2.046 -1.394
H -0.790 -1.626 -2.260
C 1.935 -2.553 -0.566

C=C(CO/C=C\C(=O)O)P(C)C, C8H13O3P

Vibrational wavenumbers, cm⁻¹: 36, 44, 50, 72, 89, 133, 168, 191, 221, 227, 263, 290, 328, 349, 372, 385, 401, 558, 593, 605, 618, 690, 723, 732, 753, 786, 815, 836, 886, 892, 929, 963, 967, 969, 976, 1008, 1059, 1139, 1157, 1240, 1276, 1316, 1318, 1332, 1345, 1388, 1444, 1464, 1473, 1479, 1480, 1489, 1510, 1655, 1697, 1791, 3027, 3031, 3035, 3118, 3120, 3122, 3124, 3125, 3140, 3143, 3218, 3234, 3778
Zero-point energy: 5.467 eV
Entropy at 298.15 K (vibrations below 60 cm^-1 counted as 60): 498.9 J/(mol K)
Rotational constants (GHz): 1.327, 0.481, 0.421

25
C=C(CO/C=C\C(=O)O)P(C)C C8H13O3P
O -4.072 0.967 1.135
H -2.444 2.511 0.105
H 0.754 -0.970 -2.179
C 1.796 0.195 -0.704
C 0.696 0.008 -1.709
C -2.145 1.487 -0.048
H 0.886 0.707 2.120
C -2.964 0.439 0.559
O -2.731 -0.745 0.589
H 2.576 1.906 -1.675
H 3.507 1.319 -0.188
C 1.182 -2.453 0.109
H 0.751 0.774 -2.488
H 1.173 -3.182 0.919
H -0.468 2.088 -1.170
O -0.602 0.037 -1.099
H 0.728 -0.925 2.767
H -0.306 -0.418 1.417
C 2.671 1.195 -0.863
H 0.154 -2.268 -0.203
P 2.011 -0.935 0.728
C -1.045 1.255 -0.781
H 1.751 -2.883 -0.715
C 0.687 -0.330 1.854
H -4.546 0.220 1.520

C#C[C@H]1NC(=O)[C@H]1c1cccs1, C9H7NOS

Vibrational wavenumbers, cm⁻¹: 35, 53, 71, 124, 159, 223, 249, 302, 383, 462, 493, 506, 529, 573, 638, 654, 658, 674, 711, 750, 767, 798, 856, 868, 915, 922, 954, 982, 1062, 1072, 1098, 1139, 1168, 1198, 1268, 1276, 1340, 1372, 1384, 1392, 1482, 1581, 1860, 2178, 3079, 3091, 3217, 3229, 3255, 3461, 3621
Zero-point energy: 3.728 eV
Entropy at 298.15 K (vibrations below 60 cm^-1 counted as 60): 434.9 J/(mol K)
Rotational constants (GHz): 1.288, 0.701, 0.562

19
C#C[C@H]1NC(=O)[C@H]1c1cccs1 C9H7NOS
C 1.730 0.925 -0.142
C -0.821 0.303 -0.356
S -1.817 1.373 0.551
C -2.898 0.114 0.971
C 1.221 -0.267 -1.805
C -2.513 -1.079 0.432
N 2.354 -0.011 -1.082
H 3.219 -0.522 -1.016
C 1.566 0.063 2.369
H 0.249 1.689 -1.598
H -3.061 -1.997 0.569
H 1.490 -0.285 3.369
H -0.852 -1.789 -0.860
H 2.170 1.920 -0.177
C -1.318 -0.971 -0.332
C 0.419 0.788 -1.010
C 1.643 0.453 1.231
O 0.977 -1.029 -2.698
H -3.758 0.322 1.584